Calculated deprotonation enthalpies of OC=CCOO (isolated molecules, 298.15 K, ±1.8 kJ/mol)

ion formed,atom,deprotonation enthalpy (kJ/mol)
[O-]C=CCOO,O,1423.1